**Calculated bond dissociation enthalpies of C[SiH2]C(N)=O (gas phase, 298.15 K, ±1.7 kJ/mol)**

bond: radicals formed | bond dissociation enthalpy (kJ/mol)
- C-Si: C[SiH2] + N[C]=O | 328.7
- C-Si: methyl radical, [CH3] + NC(=O)[SiH2] | 375.5
- Si-H: C[SiH]C(N)=O + hydrogen atom, [H] | 382.7
- C-N: C[SiH2][C]=O + amino radical, [NH2] | 385.3
- C-H: [CH2][SiH2]C(N)=O + hydrogen atom, [H] | 425.2
- N-H: C[SiH2]C([NH])=O + hydrogen atom, [H] | 443.2